Conformers (computed, isolated molecules, atoms numbered as in the SMILES, hydrogens last, ±0.1 kcal/mol)

CN(C)[C@@H](CO)C[N+](=O)[O-]

conformer	shape	relative energy (kcal/mol)
1	C1-N2-C4-C5 158°; N2-C4-C5-O6 -57°; C4-C5-O6-H20 42°; N2-C4-C7-N8 -70°; C4-C7-N8-O9 -62°; hydrogen bond O6-H···N2 2.23 Å	0.00
2	C1-N2-C4-C5 -171°; N2-C4-C5-O6 51°; C4-C5-O6-H20 -36°; N2-C4-C7-N8 -180°; C4-C7-N8-O9 124°; hydrogen bond O6-H···N2 2.17 Å	0.01
3	C1-N2-C4-C5 78°; N2-C4-C5-O6 -171°; C4-C5-O6-H20 178°; N2-C4-C7-N8 54°; C4-C7-N8-O9 -120°	0.35
4	C1-N2-C4-C5 79°; N2-C4-C5-O6 80°; C4-C5-O6-H20 180°; N2-C4-C7-N8 59°; C4-C7-N8-O9 56°	0.38
5	C1-N2-C4-C5 168°; N2-C4-C5-O6 46°; C4-C5-O6-H20 53°; N2-C4-C7-N8 -47°; C4-C7-N8-O9 -70°; hydrogen bond O6-H···O9 1.92 Å	0.43

CN(C)[C@@H](CO)Cc1ccc(C#N)cc1

conformer	shape	relative energy (kcal/mol)
1	C1-N2-C4-C5 152°; N2-C4-C5-O6 -49°; C4-C5-O6-H25 34°; N2-C4-C7-C8 65°; C4-C7-C8-C9 -116°; hydrogen bond O6-H···N2 2.11 Å	0.00
2	C1-N2-C4-C5 70°; N2-C4-C5-O6 57°; C4-C5-O6-H25 -41°; N2-C4-C7-C8 -176°; C4-C7-C8-C9 -81°; hydrogen bond O6-H···N2 2.25 Å	0.28
3	C1-N2-C4-C5 163°; N2-C4-C5-O6 -52°; C4-C5-O6-H25 33°; N2-C4-C7-C8 -69°; C4-C7-C8-C9 107°; hydrogen bond O6-H···N2 2.15 Å	2.56
4	C1-N2-C4-C5 -57°; N2-C4-C5-O6 79°; C4-C5-O6-H25 -177°; N2-C4-C7-C8 168°; C4-C7-C8-C9 -78°	2.59
5	C1-N2-C4-C5 57°; N2-C4-C5-O6 45°; C4-C5-O6-H25 -18°; N2-C4-C7-C8 -68°; C4-C7-C8-C9 -104°; hydrogen bond O6-H···N2 2.18 Å	2.97

CN(C)C[C@@H](CN)CO

conformer	shape	relative energy (kcal/mol)
1	C1-N2-C4-C5 -171°; N2-C4-C5-C6 44°; C4-C5-C6-N7 55°; C5-C6-N7-H21 -75°; C4-C5-C8-O9 -60°; hydrogen bond O9-H···N7 1.97 Å	0.00
2	C1-N2-C4-C5 -75°; N2-C4-C5-C6 177°; C4-C5-C6-N7 61°; C5-C6-N7-H21 -169°; C4-C5-C8-O9 67°; hydrogen bond O9-H···N2 1.95 Å	1.25
3	C1-N2-C4-C5 -170°; N2-C4-C5-C6 55°; C4-C5-C6-N7 -178°; C5-C6-N7-H21 -171°; C4-C5-C8-O9 169°; hydrogen bond O9-H···N7 1.97 Å	1.39
4	C1-N2-C4-C5 170°; N2-C4-C5-C6 -162°; C4-C5-C6-N7 -170°; C5-C6-N7-H21 -77°; C4-C5-C8-O9 -47°; hydrogen bond O9-H···N2 2.30 Å	2.59
5	C1-N2-C4-C5 -142°; N2-C4-C5-C6 -69°; C4-C5-C6-N7 -172°; C5-C6-N7-H21 -74°; C4-C5-C8-O9 -72°; hydrogen bond O9-H···N2 1.99 Å	3.04

CN(C)C[C@@H](CO)B(O)O

conformer	shape	relative energy (kcal/mol)
1	C1-N2-C4-C5 -69°; N2-C4-C5-C6 -179°; C4-C5-C6-O7 -175°; C5-C6-O7-H22 69°; C4-C5-B8-O9 -154°; hydrogen bond O9-H···O7 1.95 Å; hydrogen bond O10-H···N2 1.88 Å	0.00
2	C1-N2-C4-C5 -79°; N2-C4-C5-C6 167°; C4-C5-C6-O7 80°; C5-C6-O7-H22 -64°; C4-C5-B8-O9 48°; hydrogen bond O9-H···N2 1.96 Å; hydrogen bond O10-H···O7 2.11 Å	2.73
3	C1-N2-C4-C5 -71°; N2-C4-C5-C6 178°; C4-C5-C6-O7 -160°; C5-C6-O7-H22 61°; C4-C5-B8-O9 -147°; hydrogen bond O10-H···N2 1.85 Å	3.31

CN(C)C[C@@H](CO)C1CC1

conformer	shape	relative energy (kcal/mol)
1	C1-N2-C4-C5 73°; N2-C4-C5-C6 59°; C4-C5-C6-O7 -66°; C5-C6-O7-H22 48°; C4-C5-C8-C9 83°; hydrogen bond O7-H···N2 1.96 Å	0.00
2	C1-N2-C4-C5 150°; N2-C4-C5-C6 -58°; C4-C5-C6-O7 68°; C5-C6-O7-H22 -46°; C4-C5-C8-C9 141°; hydrogen bond O7-H···N2 1.95 Å	2.38
3	C1-N2-C4-C5 -77°; N2-C4-C5-C6 -56°; C4-C5-C6-O7 61°; C5-C6-O7-H22 -45°; C4-C5-C8-C9 176°; hydrogen bond O7-H···N2 1.91 Å	3.74
4	C1-N2-C4-C5 74°; N2-C4-C5-C6 62°; C4-C5-C6-O7 65°; C5-C6-O7-H22 71°; C4-C5-C8-C9 88°	3.92
5	C1-N2-C4-C5 66°; N2-C4-C5-C6 55°; C4-C5-C6-O7 -174°; C5-C6-O7-H22 175°; C4-C5-C8-C9 81°	4.64

CN(C)C[C@@H](CO)C1CCC1

conformer	shape	relative energy (kcal/mol)
1	C1-N2-C4-C5 -165°; N2-C4-C5-C6 59°; C4-C5-C6-O7 -67°; C5-C6-O7-H23 48°; C4-C5-C8-C9 66°; hydrogen bond O7-H···N2 1.97 Å	0.00
2	C1-N2-C4-C5 -165°; N2-C4-C5-C6 59°; C4-C5-C6-O7 -69°; C5-C6-O7-H23 50°; C4-C5-C8-C9 179°; hydrogen bond O7-H···N2 1.96 Å	1.91
3	C1-N2-C4-C5 -93°; N2-C4-C5-C6 -58°; C4-C5-C6-O7 69°; C5-C6-O7-H23 -44°; C4-C5-C8-C9 62°; hydrogen bond O7-H···N2 1.96 Å	2.22
4	C1-N2-C4-C5 66°; N2-C4-C5-C6 55°; C4-C5-C6-O7 -175°; C5-C6-O7-H23 174°; C4-C5-C8-C9 63°	4.51
5	C1-N2-C4-C5 168°; N2-C4-C5-C6 -178°; C4-C5-C6-O7 64°; C5-C6-O7-H23 68°; C4-C5-C8-C9 80°	4.58